Distorted molecules: computed positions (Å) and forces (eV/Å, ±0.009); atoms in the order of the SMILES, hydrogens last

C=CO[C@@H](/C=C/CN)c1ccco1

Energy above the relaxed shape: 1.424 eV

atom x y z Fx Fy Fz
C1 -2.058 2.023 0.994 -0.148 0.521 -2.887
C2 -1.658 1.192 1.914 1.219 -2.031 0.416
O3 -0.936 0.003 1.776 -1.109 1.187 -0.188
C4 -0.655 -0.392 0.424 2.384 -0.922 1.396
C5 0.545 0.421 -0.051 0.656 -2.387 2.985
C6 0.639 0.921 -1.234 -1.191 2.429 -1.860
C7 1.826 1.738 -1.656 -1.593 1.291 -1.414
N8 1.375 3.222 -1.954 1.063 -2.444 -0.088
C9 -0.256 -1.901 0.562 -5.625 4.229 -3.330
C10 -0.990 -2.933 0.040 0.273 0.847 0.451
C11 -0.242 -4.029 0.447 -0.326 -5.425 -1.820
C12 0.849 -3.602 1.044 3.671 0.256 2.728
O13 0.809 -2.224 1.142 3.013 -1.493 1.624
H14 -1.820 1.856 -0.085 -0.298 0.287 1.144
H15 -2.669 2.880 1.221 0.068 0.024 0.232
H16 -1.858 1.350 2.932 -0.220 0.118 1.193
H17 -1.517 -0.262 -0.213 -0.258 -0.193 -0.215
H18 1.458 0.373 0.619 -1.298 0.148 -0.623
H19 -0.338 0.990 -1.797 1.487 -0.101 -0.013
H20 2.632 1.683 -0.952 0.282 -0.042 0.609
H21 2.169 1.266 -2.576 0.239 0.584 -0.320
H22 2.183 3.654 -2.421 -0.622 0.065 0.630
H23 1.178 3.665 -1.058 0.365 0.001 -0.293
H24 -1.886 -2.937 -0.535 -0.314 0.292 -0.061
H25 -0.331 -5.159 0.154 -0.221 2.444 0.735
H26 1.745 -4.029 1.584 -1.500 0.316 -1.031

N#C[C@@H]1CC[C@@H](c2ccc([N+](=O)[O-])cc2)C1

Energy above the relaxed shape: 7.918 eV

atom x y z Fx Fy Fz
N1 -1.725 -4.193 1.783 1.105 -6.673 8.208
C2 -1.864 -3.517 0.946 -0.309 8.875 -11.015
C3 -1.915 -2.402 -0.266 2.726 -0.577 4.043
C4 -0.944 -2.442 -1.461 0.595 -3.995 5.252
C5 0.245 -1.823 -0.565 3.294 -6.284 -1.866
C6 -0.180 -0.858 0.456 -1.228 -1.596 -0.362
C7 0.542 0.383 0.323 -6.843 -1.278 -11.154
C8 1.010 0.890 1.306 6.544 9.094 11.084
C9 1.561 2.262 1.223 0.506 3.969 -2.017
C10 1.456 3.200 -0.034 -1.653 -9.758 1.225
N11 1.981 4.447 -0.255 -2.581 -1.387 -5.234
O12 1.850 4.983 -1.347 -0.525 -0.224 -1.373
O13 2.499 4.935 0.614 4.639 4.347 7.756
C14 0.941 2.427 -1.189 -0.426 -2.844 8.196
C15 0.293 1.221 -0.919 5.294 1.783 4.877
C16 -1.754 -1.010 0.323 1.844 0.517 2.526
H17 -2.833 -2.451 -0.545 -6.038 -0.713 -1.956
H18 -0.976 -3.631 -1.671 0.987 2.983 -0.347
H19 -1.361 -1.830 -2.192 -0.309 0.921 -1.491
H20 1.035 -1.650 -1.255 0.803 1.435 -0.338
H21 0.896 -2.799 0.023 -2.375 2.304 -1.581
H22 0.175 -1.235 1.403 -0.592 -0.377 0.470
H23 0.976 0.582 2.383 0.215 -0.480 -1.363
H24 2.056 2.810 2.067 -0.693 -1.023 -0.549
H25 0.817 3.004 -1.926 -1.121 3.576 -6.383
H26 -0.217 0.685 -1.525 -3.267 -2.798 -4.820
H27 -2.172 -0.754 1.324 -0.178 -0.679 -0.793
H28 -2.139 -0.306 -0.360 -0.417 0.878 -0.995

C=CCC[C@@H](Cl)CC#N

Energy above the relaxed shape: 2.014 eV

atom x y z Fx Fy Fz
C1 -3.071 0.910 1.222 0.312 0.069 -0.510
C2 -2.187 -0.045 0.940 -0.620 -1.615 2.727
C3 -1.220 -0.292 -0.070 -2.043 7.433 -5.983
C4 0.177 0.026 0.135 1.946 -1.308 1.573
C5 1.128 -0.048 -1.043 -0.347 -0.074 -0.146
Cl6 0.930 1.386 -2.100 -0.017 -0.002 0.008
C7 2.595 -0.098 -0.621 -0.044 -0.003 0.092
C8 2.878 -1.320 0.133 -0.010 -0.001 0.007
N9 3.063 -2.297 0.723 0.014 0.002 -0.010
H10 -3.206 1.760 0.565 0.038 0.025 -0.061
H11 -3.684 0.865 2.111 0.059 -0.094 -0.041
H12 -2.075 -0.881 1.622 -0.690 0.010 0.923
H13 -1.461 -0.949 -0.846 -0.126 -1.962 -0.494
H14 -1.544 0.807 -0.902 0.629 -2.507 1.623
H15 0.412 -0.812 0.799 1.244 0.037 0.360
H16 0.373 0.944 0.692 -0.336 -0.023 -0.054
H17 0.897 -0.908 -1.669 0.008 -0.003 -0.003
H18 3.240 -0.067 -1.497 -0.026 0.013 -0.012
H19 2.829 0.768 -0.001 0.009 0.004 0.000